**Conformers, calculated (isolated molecules, atoms numbered as in the SMILES, hydrogens last, ±0.1 kcal/mol)**

Cc1c(NC(=O)NCc2csnn2)ncc2nccnc12:

| conformer | shape | ΔE (kcal/mol) |
| --- | --- | --- |
| 1 | C2-C3-N4-C5 -179°; C3-N4-C5-O6 -178°; N4-C5-N7-C8 -177°; C5-N7-C8-C9 77°; N7-C8-C9-C10 -77°; hydrogen bond N7-H···N14 1.94 Å | 0.00 |
| 2 | C2-C3-N4-C5 176°; C3-N4-C5-O6 -175°; N4-C5-N7-C8 -176°; C5-N7-C8-C9 76°; N7-C8-C9-C10 -80°; hydrogen bond N7-H···N14 1.93 Å | 0.01 |
| 3 | C2-C3-N4-C5 -177°; C3-N4-C5-O6 174°; N4-C5-N7-C8 175°; C5-N7-C8-C9 -76°; N7-C8-C9-C10 81°; hydrogen bond N7-H···N14 1.93 Å | 0.02 |

COC/C(O)=C\OC(F)(F)F:

| conformer | shape | ΔE (kcal/mol) |
| --- | --- | --- |
| 1 | C1-O2-C3-C4 174°; O2-C3-C4-O5 -35°; C3-C4-O5-H17 21°; C4-C6-O7-C8 -120°; C6-O7-C8-F9 -177°; hydrogen bond O5-H···O2 2.02 Å | 0.00 |
| 2 | C1-O2-C3-C4 174°; O2-C3-C4-O5 -33°; C3-C4-O5-H17 20°; C4-C6-O7-C8 -128°; C6-O7-C8-F9 -60°; hydrogen bond O5-H···O2 2.01 Å | 0.05 |
| 3 | C1-O2-C3-C4 -75°; O2-C3-C4-O5 -40°; C3-C4-O5-H17 17°; C4-C6-O7-C8 177°; C6-O7-C8-F9 180°; hydrogen bond O5-H···O2 2.13 Å | 0.42 |
| 4 | C1-O2-C3-C4 180°; O2-C3-C4-O5 -1°; C3-C4-O5-H17 1°; C4-C6-O7-C8 180°; C6-O7-C8-F9 -60°; hydrogen bond O5-H···O2 1.93 Å | 1.50 |
| 5 | C1-O2-C3-C4 69°; O2-C3-C4-O5 61°; C3-C4-O5-H17 -178°; C4-C6-O7-C8 126°; C6-O7-C8-F9 -62° | 2.92 |

C#Cc1cc(N)cc(NC(=O)Nc2c[nH]nn2)c1S(N)(=O)=O:

| conformer | shape | ΔE (kcal/mol) |
| --- | --- | --- |
| 1 | C4-C5-N6-H25 25°; C7-C8-N9-C10 0°; C8-N9-C10-O11 0°; N9-C10-N12-C13 179°; C10-N12-C13-C14 1°; hydrogen bond N9-H···O21 1.76 Å | 0.00 |
| 2 | C4-C5-N6-H25 24°; C7-C8-N9-C10 -4°; C8-N9-C10-O11 1°; N9-C10-N12-C13 179°; C10-N12-C13-C14 0°; hydrogen bond N9-H···O22 1.76 Å | 0.08 |
| 3 | C4-C5-N6-H25 -25°; C7-C8-N9-C10 -3°; C8-N9-C10-O11 0°; N9-C10-N12-C13 14°; C10-N12-C13-C14 -84°; hydrogen bond N9-H···O22 1.79 Å | 2.54 |
| 4 | C4-C5-N6-H25 24°; C7-C8-N9-C10 -43°; C8-N9-C10-O11 177°; N9-C10-N12-C13 178°; C10-N12-C13-C14 2°; hydrogen bond N9-H···O22 1.87 Å | 4.07 |

C#C[C@H]1CCC[C@H]([N+](=O)[O-])O1:

| conformer | shape | ΔE (kcal/mol) |
| --- | --- | --- |
| 1 | C6-C7-N8-O9 -115°; C2 on C3 equatorial; N8 on C7 axial | 0.00 |
| 2 | C6-C7-N8-O9 80°; C2 on C3 axial; N8 on C7 equatorial | 1.73 |
| 3 | C6-C7-N8-O9 -112° | 3.50 |
| 4 | C6-C7-N8-O9 -98° | 3.55 |
| 5 | C6-C7-N8-O9 76° | 7.07 |

C#C[C@H]1CCC[C@@H]([N+](=O)[O-])O1:

| conformer | shape | ΔE (kcal/mol) |
| --- | --- | --- |
| 1 | C6-C7-N8-O9 -82°; C2 on C3 equatorial; N8 on C7 equatorial | 0.00 |
| 2 | C6-C7-N8-O9 107° | 1.64 |
| 3 | C6-C7-N8-O9 -78° | 5.56 |

O=C(O)[C@H]1C(=O)NC(=O)[C@H]1Oc1ccccc1:

| conformer | shape | ΔE (kcal/mol) |
| --- | --- | --- |
| 1 | O1-C2-O3-H18 -180°; O1-C2-C4-C5 -164°; C8-C10-O11-C12 -101°; C10-O11-C12-C13 -148°; hydrogen bond O3-H···O6 1.84 Å | 0.00 |
| 2 | O1-C2-O3-H18 2°; O1-C2-C4-C5 135°; C8-C10-O11-C12 -96°; C10-O11-C12-C13 -151° | 0.08 |
| 3 | O1-C2-O3-H18 -2°; O1-C2-C4-C5 -34°; C8-C10-O11-C12 -154°; C10-O11-C12-C13 165° | 0.52 |
| 4 | O1-C2-O3-H18 -2°; O1-C2-C4-C5 -19°; C8-C10-O11-C12 -95°; C10-O11-C12-C13 -158° | 1.09 |